Isomers, calculated (gas phase, 298.15 K)

C8H12N4O4S (±0.012 eV):

{"isomer": "CN[C@@H]1C[C@@](OC)(OC(=O)c2nnon2)CS1", "delta_h_relative_to_the_lowest_isomer_listed_ev": 0.001}
{"isomer": "CN[C@@H]1C[C@](OC)(OC(=O)c2nnon2)CS1", "delta_h_relative_to_the_lowest_isomer_listed_ev": 0.000}

C13H20N2O2 (±0.012 eV):

{"isomer": "c1nc(CO[C@@H]2CCC[C@@H]3CCCC[C@H]32)no1", "delta_h_relative_to_the_lowest_isomer_listed_ev": 0.231}
{"isomer": "c1nc(CO[C@@H]2CCC[C@@H]3CCCC[C@@H]32)no1", "delta_h_relative_to_the_lowest_isomer_listed_ev": 0.086}
{"isomer": "c1nc(CO[C@@H]2CCC[C@H]3CCCC[C@@H]32)no1", "delta_h_relative_to_the_lowest_isomer_listed_ev": 0.000}
{"isomer": "c1nc(CO[C@@H]2CCC[C@H]3CCCC[C@H]32)no1", "delta_h_relative_to_the_lowest_isomer_listed_ev": 0.109}

C8H14BN3O3 (±0.011 eV):

{"isomer": "CN1[C@@H](C#N)CC[C@H](B(O)O)[C@]1(N)C=O", "delta_h_relative_to_the_lowest_isomer_listed_ev": 0.202}
{"isomer": "CN1[C@@H](C#N)CC[C@H](B(O)O)[C@@]1(N)C=O", "delta_h_relative_to_the_lowest_isomer_listed_ev": 0.158}
{"isomer": "CN1[C@@H](C#N)CC[C@@H](B(O)O)[C@@]1(N)C=O", "delta_h_relative_to_the_lowest_isomer_listed_ev": 0.000}
{"isomer": "CN1[C@@H](C#N)CC[C@@H](B(O)O)[C@]1(N)C=O", "delta_h_relative_to_the_lowest_isomer_listed_ev": 0.113}

C13H12ClNO2S (±0.03 eV):

{"isomer": "O=S(=O)(NCc1ccccc1)c1cccc(Cl)c1", "delta_h_relative_to_the_lowest_isomer_listed_ev": 0.194}
{"isomer": "O=S(=O)(NCCl)c1cccc(-c2ccccc2)c1", "delta_h_relative_to_the_lowest_isomer_listed_ev": 0.055}
{"isomer": "NS(=O)(=O)c1cccc2c3c(cc(Cl)c12)CCC3", "delta_h_relative_to_the_lowest_isomer_listed_ev": 0.000}

C10H16N4O5S (±0.013 eV):

{"isomer": "COC(=O)[C@@H](CCOc1nnno1)O[C@H]1CCNCS1", "delta_h_relative_to_the_lowest_isomer_listed_ev": 0.112}
{"isomer": "COC(=O)[C@@H](CCOc1nnno1)O[C@@H]1CCNCS1", "delta_h_relative_to_the_lowest_isomer_listed_ev": 0.000}

C8H10BNO2 (±0.02 eV):

{"isomer": "O=C(O)CBCc1ccncc1", "delta_h_relative_to_the_lowest_isomer_listed_ev": 0.000}
{"isomer": "Nc1ccc(CBC(=O)O)cc1", "delta_h_relative_to_the_lowest_isomer_listed_ev": 0.043}
{"isomer": "Cc1ccc(CB[N+](=O)[O-])cc1", "delta_h_relative_to_the_lowest_isomer_listed_ev": 2.573}
{"isomer": "CCBc1ccc([N+](=O)[O-])cc1", "delta_h_relative_to_the_lowest_isomer_listed_ev": 3.105}

C12H14N6O5S (±0.015 eV):

{"isomer": "NC(=O)c1ccc(/N=N\\COc2cc(S(N)(=O)=O)c(NO)[nH]2)cc1", "delta_h_relative_to_the_lowest_isomer_listed_ev": 0.424}
{"isomer": "NC(=O)c1ccc(/N=N/COc2cc(S(N)(=O)=O)c(NO)[nH]2)cc1", "delta_h_relative_to_the_lowest_isomer_listed_ev": 0.000}

C9H16O (±0.009 eV):

{"isomer": "CC(=O)CC/C=C\\C(C)C", "delta_h_relative_to_the_lowest_isomer_listed_ev": 0.038}
{"isomer": "CC(=O)CC/C=C/C(C)C", "delta_h_relative_to_the_lowest_isomer_listed_ev": 0.000}